Computed conformers of O=Cc1coc(C2CC2)n1 (isolated molecules, atoms numbered as in the SMILES, hydrogens last, ±0.4 kJ/mol)

conformer	shape	ΔE (kJ/mol)
1	O1-C2-C3-C4 0°; O5-C6-C7-C8 145°	0.00
2	O1-C2-C3-C4 0°; O5-C6-C7-C8 35°	1.00
3	O1-C2-C3-C4 -180°; O5-C6-C7-C8 -146°	7.20
4	O1-C2-C3-C4 180°; O5-C6-C7-C8 34°	9.43